Computed conformers (isolated molecules, atoms numbered as in the SMILES, hydrogens last, from a machine-learned potential, ±0.004 eV):

NC[C@@]1(/C=N/O)C[C@H]2NC[C@@H]3CCCC[C@]32C1:

conformer: shape, relative energy (eV)
1: H18-N1-C2-C3 -62°; N1-C2-C3-C4 66°; C2-C3-C4-N5 -125°; C4-N5-O6-H23 -180°; C10 on C11 equatorial; C17 on C16 axial; C8 on C16 equatorial, 0.000
2: H18-N1-C2-C3 55°; N1-C2-C3-C4 -67°; C2-C3-C4-N5 106°; C4-N5-O6-H23 -178°; C10 on C11 equatorial; C17 on C16 axial; C8 on C16 equatorial, 0.010
3: H18-N1-C2-C3 56°; N1-C2-C3-C4 -66°; C2-C3-C4-N5 111°; C4-N5-O6-H23 -179°, 0.020
4: H18-N1-C2-C3 61°; N1-C2-C3-C4 -69°; C2-C3-C4-N5 114°; C4-N5-O6-H23 -179°, 0.051
5: H18-N1-C2-C3 -162°; N1-C2-C3-C4 59°; C2-C3-C4-N5 122°; C4-N5-O6-H23 -180°, 0.074

NC[C@@]1(/C=N\O)C[C@@H]2NC[C@H]3CCCC[C@]32C1:

1: H18-N1-C2-C3 -61°; N1-C2-C3-C4 -65°; C2-C3-C4-N5 -177°; C4-N5-O6-H23 -180°; C10 on C11 axial; C17 on C16 axial; C8 on C16 equatorial, 0.000
2: H18-N1-C2-C3 -61°; N1-C2-C3-C4 -66°; C2-C3-C4-N5 92°; C4-N5-O6-H23 177°; C10 on C11 axial; C17 on C16 axial; C8 on C16 equatorial, 0.003
3: H18-N1-C2-C3 -60°; N1-C2-C3-C4 62°; C2-C3-C4-N5 -178°; C4-N5-O6-H23 -179°; C10 on C11 axial; C17 on C16 axial; C8 on C16 equatorial, 0.008
4: H18-N1-C2-C3 -58°; N1-C2-C3-C4 -176°; C2-C3-C4-N5 71°; C4-N5-O6-H23 179°; C10 on C11 axial; C17 on C16 axial; C8 on C16 equatorial, 0.036
5: H18-N1-C2-C3 -173°; N1-C2-C3-C4 -68°; C2-C3-C4-N5 -178°; C4-N5-O6-H23 180°; C10 on C11 axial; C17 on C16 axial; C8 on C16 equatorial, 0.050

NC[C@@]1(/C=N/O)CC[C@@](CCO)(N(CF)c2cccnc2)SC1:

1: H24-N1-C2-C3 84°; N1-C2-C3-C4 177°; C2-C3-C4-N5 104°; C4-N5-O6-H29 -177°; C8-C9-C10-C11 -45°; C2 on C3 equatorial; C4 on C3 axial; C10 on C9 equatorial; N13 on C9 axial, 0.000
2: H24-N1-C2-C3 -55°; N1-C2-C3-C4 60°; C2-C3-C4-N5 3°; C4-N5-O6-H29 -179°; C8-C9-C10-C11 49°, 0.188
3: H24-N1-C2-C3 64°; N1-C2-C3-C4 68°; C2-C3-C4-N5 -101°; C4-N5-O6-H29 176°; C8-C9-C10-C11 60°, 0.225
4: H24-N1-C2-C3 -168°; N1-C2-C3-C4 -64°; C2-C3-C4-N5 0°; C4-N5-O6-H29 -179°; C8-C9-C10-C11 74°, 0.274
5: H24-N1-C2-C3 59°; N1-C2-C3-C4 53°; C2-C3-C4-N5 90°; C4-N5-O6-H29 179°; C8-C9-C10-C11 60°, 0.281

NC[C@@]1(/C=N/O)CC[C@](CCO)(N(CF)c2cccnc2)SC1:

1: H24-N1-C2-C3 175°; N1-C2-C3-C4 -167°; C2-C3-C4-N5 -113°; C4-N5-O6-H29 178°; C8-C9-C10-C11 63°; C2 on C3 axial; C4 on C3 equatorial; C10 on C9 equatorial; N13 on C9 axial, 0.000
2: H24-N1-C2-C3 -168°; N1-C2-C3-C4 -64°; C2-C3-C4-N5 -2°; C4-N5-O6-H29 -180°; C8-C9-C10-C11 68°, 0.014
3: H24-N1-C2-C3 -64°; N1-C2-C3-C4 -69°; C2-C3-C4-N5 111°; C4-N5-O6-H29 -180°; C8-C9-C10-C11 52°, 0.054
4: H24-N1-C2-C3 -62°; N1-C2-C3-C4 51°; C2-C3-C4-N5 114°; C4-N5-O6-H29 -180°; C8-C9-C10-C11 -179°, 0.084
5: H24-N1-C2-C3 176°; N1-C2-C3-C4 -168°; C2-C3-C4-N5 -118°; C4-N5-O6-H29 180°; C8-C9-C10-C11 -63°, 0.098